Calculated conformers (gas phase, atoms numbered as in the SMILES, hydrogens last, ±0.1 kcal/mol):

Cl[C@H]1CCNCC[C@@H]2CCCCC[C@@H]21

conformer: shape | energy above the lowest (kcal/mol)
1: differs in other angles | 0.00
2: differs in other angles | 0.02
3: differs in other angles | 1.05
4: differs in other angles | 3.02
5: differs in other angles | 3.71

CC(=O)NCNS(=O)(=O)c1cccc(CO)c1

1: C1-C2-N4-C5 -14°; C2-N4-C5-N6 -100°; N4-C5-N6-S7 83°; C5-N6-S7-O8 174°; N6-S7-C10-C11 147°; hydrogen bond O16-H···O3 1.89 Å | 0.00
2: C1-C2-N4-C5 174°; C2-N4-C5-N6 -69°; N4-C5-N6-S7 -73°; C5-N6-S7-O8 153°; N6-S7-C10-C11 105° | 0.58
3: C1-C2-N4-C5 175°; C2-N4-C5-N6 -65°; N4-C5-N6-S7 -155°; C5-N6-S7-O8 -178°; N6-S7-C10-C11 100° | 2.12
4: C1-C2-N4-C5 176°; C2-N4-C5-N6 -66°; N4-C5-N6-S7 -157°; C5-N6-S7-O8 180°; N6-S7-C10-C11 -90° | 2.29
5: C1-C2-N4-C5 -174°; C2-N4-C5-N6 66°; N4-C5-N6-S7 151°; C5-N6-S7-O8 -48°; N6-S7-C10-C11 -94° | 2.43

OCC[C@H]1CCC[C@@H]1Oc1cnn[nH]1

1: H15-O1-C2-C3 -70°; O1-C2-C3-C4 64°; C2-C3-C4-C5 165°; C7-C8-O9-C10 72°; C8-O9-C10-C11 5° | 0.00
2: H15-O1-C2-C3 73°; O1-C2-C3-C4 -55°; C2-C3-C4-C5 -173°; C7-C8-O9-C10 80°; C8-O9-C10-C11 0° | 0.62
3: H15-O1-C2-C3 -177°; O1-C2-C3-C4 -55°; C2-C3-C4-C5 -46°; C7-C8-O9-C10 77°; C8-O9-C10-C11 1° | 0.94
4: H15-O1-C2-C3 178°; O1-C2-C3-C4 178°; C2-C3-C4-C5 66°; C7-C8-O9-C10 77°; C8-O9-C10-C11 2° | 1.85
5: H15-O1-C2-C3 62°; O1-C2-C3-C4 176°; C2-C3-C4-C5 66°; C7-C8-O9-C10 78°; C8-O9-C10-C11 1° | 2.04

C=C[C@H](N/C=C/[C@H]1CO1)Oc1ccccc1

1: C1-C2-C3-N4 129°; C2-C3-N4-C5 -62°; C3-N4-C5-C6 -149°; C5-C6-C7-C8 -71°; C2-C3-O10-C11 -172° | 0.00
2: C1-C2-C3-N4 -117°; C2-C3-N4-C5 102°; C3-N4-C5-C6 -18°; C5-C6-C7-C8 161°; C2-C3-O10-C11 -165° | 0.06
3: C1-C2-C3-N4 -113°; C2-C3-N4-C5 174°; C3-N4-C5-C6 -8°; C5-C6-C7-C8 -73°; C2-C3-O10-C11 -94° | 0.23
4: C1-C2-C3-N4 -114°; C2-C3-N4-C5 83°; C3-N4-C5-C6 10°; C5-C6-C7-C8 -69°; C2-C3-O10-C11 -164° | 0.54
5: C1-C2-C3-N4 -113°; C2-C3-N4-C5 172°; C3-N4-C5-C6 151°; C5-C6-C7-C8 -69°; C2-C3-O10-C11 -80° | 0.99

C=C[C@H](N/C=C\[C@H]1CO1)Oc1ccccc1

1: C1-C2-C3-N4 129°; C2-C3-N4-C5 -63°; C3-N4-C5-C6 -156°; C5-C6-C7-C8 -56°; C2-C3-O10-C11 -171°; hydrogen bond N4-H···O9 2.01 Å | 0.00
2: C1-C2-C3-N4 129°; C2-C3-N4-C5 -61°; C3-N4-C5-C6 -147°; C5-C6-C7-C8 71°; C2-C3-O10-C11 -178° | 1.47
3: C1-C2-C3-N4 -12°; C2-C3-N4-C5 -63°; C3-N4-C5-C6 164°; C5-C6-C7-C8 -87°; C2-C3-O10-C11 -162°; hydrogen bond N4-H···O9 2.04 Å | 1.98
4: C1-C2-C3-N4 -115°; C2-C3-N4-C5 -63°; C3-N4-C5-C6 155°; C5-C6-C7-C8 -77°; C2-C3-O10-C11 -164°; hydrogen bond N4-H···O9 2.04 Å | 2.27

C=C[C@H](N/C=C\[C@@H]1CO1)Oc1ccccc1

1: C1-C2-C3-N4 127°; C2-C3-N4-C5 -63°; C3-N4-C5-C6 -146°; C5-C6-C7-C8 67°; C2-C3-O10-C11 -178°; hydrogen bond N4-H···O9 2.00 Å | 0.00
2: C1-C2-C3-N4 -24°; C2-C3-N4-C5 -66°; C3-N4-C5-C6 -146°; C5-C6-C7-C8 70°; C2-C3-O10-C11 -176°; hydrogen bond N4-H···O9 2.00 Å | 0.29
3: C1-C2-C3-N4 -19°; C2-C3-N4-C5 156°; C3-N4-C5-C6 159°; C5-C6-C7-C8 57°; C2-C3-O10-C11 -172°; hydrogen bond N4-H···O9 2.05 Å | 1.99
4: C1-C2-C3-N4 -115°; C2-C3-N4-C5 -61°; C3-N4-C5-C6 155°; C5-C6-C7-C8 57°; C2-C3-O10-C11 -164°; hydrogen bond N4-H···O9 2.04 Å | 3.38
5: C1-C2-C3-N4 119°; C2-C3-N4-C5 171°; C3-N4-C5-C6 153°; C5-C6-C7-C8 -159°; C2-C3-O10-C11 -89° | 3.45